# Conformers of CC#C/C=C\[C@@H]1C[C@H]1P(C)C (calculated, isolated molecules, atoms numbered as in the SMILES, hydrogens last, from a machine-learned potential, ±0.4 kJ/mol)

conformer: shape | ΔE (kJ/mol)
1: C4-C5-C6-C7 -152°; C7-C8-P9-C10 160° | 0.00
2: C4-C5-C6-C7 -153°; C7-C8-P9-C10 158° | 0.00
3: C4-C5-C6-C7 113°; C7-C8-P9-C10 170° | 7.71
4: C4-C5-C6-C7 113°; C7-C8-P9-C10 -88° | 7.87
5: C4-C5-C6-C7 35°; C7-C8-P9-C10 -94° | 9.09